Geometry, calculated (isolated molecules, Å, at the energy minimum)

22
C11H10O
C -1.7463 -0.1731 -0.0319
C 2.7587 -1.9769 -0.4636
H 3.3353 -2.8862 -0.3703
C -1.3959 0.8947 0.8858
H -4.0631 1.2395 0.3266
C 3.4044 -0.7470 -0.5442
C 1.2674 0.3548 -0.7127
H 0.8739 -2.9975 -0.4483
C 2.6554 0.4164 -0.6774
C -2.2348 1.8171 1.4034
H -1.2540 -1.8105 -1.2201
C 1.3729 -2.0392 -0.5076
H 4.4835 -0.6979 -0.5177
H 0.6917 1.2593 -0.8509
C -0.8583 -0.9797 -0.6471
H 3.1513 1.3728 -0.7644
C 0.6065 -0.8734 -0.6112
H -2.7950 -0.3802 -0.1934
H -1.8685 2.5409 2.1193
H -0.3617 0.9256 1.2055
O -4.3705 2.7938 1.5560
C -3.6528 1.9468 1.0641
SMILES: O=C/C=C\C=C/c1ccccc1

30
C13H11NO4S
H -2.1720 1.4331 0.9392
O 2.5754 0.8949 -1.4363
C -0.0630 2.7776 0.2907
C -1.3600 0.7547 0.7149
H 0.9762 -2.7642 -2.1190
C -0.1469 1.2886 0.3609
O 2.9064 1.3691 0.6581
H 0.1097 -3.5870 0.3852
H -2.1062 -4.4704 0.9842
C -1.9502 -3.4027 0.9233
C -3.0209 -2.5261 1.2002
O -0.8501 3.5094 0.8360
C 0.7825 -0.9701 0.1410
H 2.0336 -1.3629 -2.4705
C 0.9147 0.3965 0.0745
H 1.9724 4.7804 -1.1650
C 1.1023 4.6187 -0.5406
H -3.6390 -0.4860 1.3468
O 0.9500 3.1951 -0.4663
C -0.4881 -1.5209 0.4993
S 2.1783 -2.0180 -0.1607
H 1.2566 5.0272 0.4541
H -3.9881 -2.9267 1.4675
C 1.9426 -2.3018 -1.9322
C -2.8300 -1.1715 1.1333
H 2.7345 -2.9813 -2.2387
C -0.7131 -2.9161 0.5836
N 2.2411 0.9341 -0.2645
H 0.2162 5.0660 -0.9820
C -1.5646 -0.6399 0.7830
SMILES: COC(=O)c1cc2ccccc2c(SC)c1[N+](=O)[O-]

22
C5H12BrN2OP
C 1.9953 -0.9616 1.6576
N -1.9786 0.0519 1.0564
H -2.7597 -0.5648 0.8729
H 2.1735 -1.1953 0.6091
C -0.7988 0.3149 -2.7867
H -0.6970 -1.6793 1.1719
H 1.9660 2.0938 1.2625
N -0.9470 0.2936 -1.3881
H 0.3459 2.2593 0.5884
H 2.8862 -0.5103 2.0939
H -0.9015 1.3145 -3.1875
C -0.3390 -0.6682 -0.6306
H 1.7852 -1.8828 2.1987
Br -2.1956 -0.7353 -3.7188
P 0.6056 0.2092 1.8699
H 0.1363 -0.1524 -3.0664
C -0.7072 -0.6384 0.8355
C 1.1616 1.5586 0.7584
O 0.4781 -1.4497 -1.0827
H -1.6903 0.8036 -0.9357
H -2.0476 0.3501 2.0205
H 1.5285 1.1885 -0.1992
SMILES: CP(C)[C@@H](N)C(=O)NCBr

41
C13H20F3NO2S2
C -2.2913 3.8635 1.3237
H 3.3910 0.7195 -1.6500
H -1.3224 0.9104 2.8372
H -0.2168 2.9849 -0.6793
O 1.6932 -0.0345 -0.8537
C 0.3270 -0.2637 -1.1102
H 3.4215 -3.3250 0.1818
H 3.0921 -1.6327 -0.2604
C 0.0813 -2.8101 -0.8329
O -2.0943 2.5946 0.9786
C 0.2694 -1.4066 1.2555
F -3.5424 4.1900 1.0497
C 2.3569 0.5669 -1.9472
H 0.2241 -0.6194 -2.1409
N -0.4740 0.9562 -1.0390
H 1.2466 0.4856 1.4786
F -2.0798 4.0873 2.6294
F -1.4858 4.7173 0.6676
S 1.7075 -3.1753 -1.4898
S 1.7475 -2.4818 1.5418
C -1.6705 -1.6726 -0.5813
C -0.0298 2.0395 -0.1732
H -1.0514 -2.2162 -2.6270
H -0.2047 2.7873 1.8170
H -2.2379 -0.8049 -0.9055
H 0.6899 -0.2159 2.9740
H -0.4991 -1.9640 1.7994
C 0.4155 -0.0507 1.9328
C -0.8980 0.7474 1.8476
H 1.0445 1.9834 0.0145
H 2.3226 -0.0899 -2.8206
C -0.7423 2.0918 1.1699
H -0.1119 -3.5338 -0.0407
C -0.1736 -1.4142 -0.2125
C -1.2043 -2.6879 -1.6586
H -1.7853 -3.5962 -1.7910
C 2.6461 -2.5888 -0.0220
H 1.9154 1.5340 -2.2023
H -1.6426 0.1941 1.2740
H -2.1920 -2.1757 0.2316
H -0.6417 1.3063 -1.9668
SMILES: CO[C@@H]1NC[C@@H](OC(F)(F)F)CC[C@@H]2SCS[C@@H]3CC[C@]213

41
C13H20F3NO2S2
C 0.7613 -2.2115 0.3207
S 1.6461 0.7909 2.7269
H 0.8344 1.8398 -2.8622
C 1.7700 1.6646 -2.3239
H -1.8659 1.2750 -1.8796
H -0.7500 1.7348 -0.6218
H 2.2989 2.6074 -2.2203
H 2.3818 -1.4078 1.8904
F -5.1063 0.6904 0.3697
S 3.8953 -0.0567 0.7659
C 1.0879 -0.6834 0.4117
C -4.5567 0.4336 -0.8267
H 0.4274 -2.6157 1.2749
H -2.8013 -0.8737 1.5880
H -0.6611 -0.9600 2.7286
H 2.5416 -2.4552 -0.9551
H 2.6449 1.9990 0.9296
C -0.8497 -0.1282 2.0459
C 2.4926 -1.1660 0.8334
C 3.0220 1.2940 1.6651
C -2.3457 0.4309 -0.0028
H -0.4289 -0.2402 -2.4879
C 0.9703 -0.1224 -1.0118
H -2.7658 1.3154 0.4800
C -1.3075 0.8896 -1.0274
C 2.2740 -2.4873 0.0987
O 1.5395 1.1728 -1.0221
N -0.4029 -0.1584 -1.4855
H 2.7045 -3.3743 0.5547
F -4.4133 1.6263 -1.4312
H -1.5654 -1.4649 0.4990
H 0.0740 -2.5016 -0.4694
H 0.2975 1.2511 0.8885
F -5.4187 -0.2795 -1.5299
C -1.9056 -0.5835 1.0381
C 0.4613 0.3153 1.4130
H -1.2412 0.6902 2.6549
H 1.5395 -0.7595 -1.6962
O -3.4147 -0.2407 -0.7367
H 2.3883 0.9695 -2.8995
H 3.7476 1.7797 2.3124
SMILES: CO[C@@H]1NC[C@@H](OC(F)(F)F)CC[C@H]2SCS[C@@H]3CC[C@@]123

41
C13H20F3NO2S2
H -0.5498 -1.0295 2.4789
C -1.2974 0.9398 0.2204
H -1.4844 -0.7039 -2.1383
H 0.2077 -1.2407 -1.9766
O -0.2752 -3.0374 1.9813
N 1.2327 0.1444 0.9110
O 2.0393 0.3189 -1.3353
H 0.9655 0.6933 -3.3341
C -0.4489 -0.3793 -2.0496
H 3.4599 1.7803 -0.9711
C -1.5954 -1.5771 0.6589
H -2.9783 -0.2870 -0.3443
H 1.3603 1.8619 -0.1823
S -2.2541 2.4913 0.0408
C -0.3012 0.7324 -0.9481
H -2.3435 -2.2509 1.0763
H -0.1388 3.4867 0.5105
H 3.7522 0.2230 -0.1546
C -0.5628 1.7092 -2.1147
F -1.3968 -2.8684 3.8947
C 1.1263 0.8059 -0.3663
H 1.0764 -1.7693 0.0064
H -1.3027 -1.9988 -0.3023
F 0.7335 -2.6204 3.9232
H -0.6637 0.6392 -4.0668
H -0.7130 1.0864 1.1252
H -1.2717 4.6182 -0.2432
C -2.2612 -0.2086 0.4764
H -1.6474 1.7586 -2.2055
C -0.0991 0.6714 -3.1384
S -0.0337 3.4096 -1.9171
C -0.3870 -1.6371 1.5872
C -0.8734 3.6078 -0.2843
C 0.9791 -1.2859 0.9817
H -2.8395 0.0297 1.3719
C 3.3727 0.6941 -1.0656
C -0.2645 -3.2614 3.2927
F -0.1163 -4.5575 3.5015
H 2.0939 0.3890 1.3702
H 3.9750 0.3579 -1.9046
H 1.7254 -1.7360 1.6341
SMILES: CO[C@@H]1NC[C@H](OC(F)(F)F)CC[C@@H]2SCS[C@H]3CC[C@]231